# Computed conformers (isolated molecules, atoms numbered as in the SMILES, hydrogens last, ±0.1 kcal/mol)

## CS(=O)(=O)[C@@H]1CC[C@@H](C(=O)c2ccccc2)NC1

| conformer | shape | relative energy (kcal/mol) |
| --- | --- | --- |
| 1 | C1-S2-C5-C6 -175°; C7-C8-C9-O10 96°; C8-C9-C11-C12 170°; S2 on C5 equatorial; C9 on C8 equatorial | 0.00 |
| 2 | C1-S2-C5-C6 -65°; C7-C8-C9-O10 95°; C8-C9-C11-C12 176°; S2 on C5 equatorial; C9 on C8 equatorial | 0.34 |
| 3 | C1-S2-C5-C6 -173°; C7-C8-C9-O10 123°; C8-C9-C11-C12 -22°; S2 on C5 equatorial; C9 on C8 equatorial | 0.82 |
| 4 | C1-S2-C5-C6 -68°; C7-C8-C9-O10 122°; C8-C9-C11-C12 159°; S2 on C5 equatorial; C9 on C8 equatorial | 1.05 |
| 5 | C1-S2-C5-C6 -171°; C7-C8-C9-O10 25°; C8-C9-C11-C12 169°; S2 on C5 equatorial; C9 on C8 equatorial | 1.24 |

## CS(=O)(=O)[C@@H]1CC[C@H](C(=O)c2ccccc2)NC1

| conformer | shape | relative energy (kcal/mol) |
| --- | --- | --- |
| 1 | C1-S2-C5-C6 64°; C7-C8-C9-O10 -118°; C8-C9-C11-C12 19°; S2 on C5 equatorial; C9 on C8 axial | 0.00 |
| 2 | C1-S2-C5-C6 58°; C7-C8-C9-O10 -7°; C8-C9-C11-C12 161°; S2 on C5 equatorial; C9 on C8 axial | 0.13 |
| 3 | C1-S2-C5-C6 -176°; C7-C8-C9-O10 -125°; C8-C9-C11-C12 24°; S2 on C5 equatorial; C9 on C8 axial | 0.22 |

## NC(=O)[C@@H]1CCCc2cncc(O[C@H]3CCNC3)c21

| conformer | shape | relative energy (kcal/mol) |
| --- | --- | --- |
| 1 | H20-N1-C2-O3 -5°; N1-C2-C4-C5 179°; C11-C12-O13-C14 -8°; C12-O13-C14-C15 174° | 0.00 |
| 2 | H20-N1-C2-O3 -5°; N1-C2-C4-C5 175°; C11-C12-O13-C14 9°; C12-O13-C14-C15 69° | 1.51 |
| 3 | H20-N1-C2-O3 11°; N1-C2-C4-C5 -114°; C11-C12-O13-C14 62°; C12-O13-C14-C15 58°; hydrogen bond N1-H···N17 2.11 Å | 1.99 |
| 4 | H20-N1-C2-O3 153°; N1-C2-C4-C5 -113°; C11-C12-O13-C14 57°; C12-O13-C14-C15 58°; hydrogen bond N1-H···N17 2.14 Å | 2.02 |
| 5 | H20-N1-C2-O3 -163°; N1-C2-C4-C5 81°; C11-C12-O13-C14 -20°; C12-O13-C14-C15 -176° | 2.35 |

## C#C/C(=C/[C@@H]1CCCOCOC1)n1ccc(Cl)c1OCCCO

| conformer | shape | relative energy (kcal/mol) |
| --- | --- | --- |
| 1 | C3-C4-C5-C6 -76°; C2-C3-N13-C14 -73°; C16-C18-O19-C20 90°; C18-O19-C20-C21 171°; O19-C20-C21-C22 -59° | 0.00 |
| 2 | C3-C4-C5-C6 -114°; C2-C3-N13-C14 -112°; C16-C18-O19-C20 -83°; C18-O19-C20-C21 166°; O19-C20-C21-C22 -58° | 1.26 |
| 3 | C3-C4-C5-C6 -150°; C2-C3-N13-C14 59°; C16-C18-O19-C20 58°; C18-O19-C20-C21 -169°; O19-C20-C21-C22 60° | 1.88 |
| 4 | C3-C4-C5-C6 -85°; C2-C3-N13-C14 -58°; C16-C18-O19-C20 -32°; C18-O19-C20-C21 -155°; O19-C20-C21-C22 -51° | 3.05 |
| 5 | C3-C4-C5-C6 -124°; C2-C3-N13-C14 111°; C16-C18-O19-C20 85°; C18-O19-C20-C21 -175°; O19-C20-C21-C22 -176° | 3.53 |